Conformers of C[C@@H]([C@@H]1CCCCC[C@@H]2CCN[C@H]21)n1cccn1, computed (isolated molecules, atoms numbered as in the SMILES, hydrogens last, ±0.1 kcal/mol)

conformer: shape, ΔE (kcal/mol)
1: C1-C2-C3-C4 -50°; C1-C2-N14-C15 120°, 0.00
2: C1-C2-C3-C4 56°; C1-C2-N14-C15 147°, 0.37
3: C1-C2-C3-C4 -161°; C1-C2-N14-C15 -56°, 0.62
4: C1-C2-C3-C4 -147°; C1-C2-N14-C15 -51°, 0.72
5: C1-C2-C3-C4 51°; C1-C2-N14-C15 141°, 1.26